Conformers (calculated, isolated molecules, atoms numbered as in the SMILES, hydrogens last, machine-learned potential, ±0.1 kcal/mol)

C=Cc1ccnc(C(N)=O)c1:

| conformer | shape | ΔE (kcal/mol) |
| --- | --- | --- |
| 1 | C1-C2-C3-C4 180°; N6-C7-C8-N9 1°; C7-C8-N9-H17 -1° | 0.00 |
| 2 | C1-C2-C3-C4 4°; N6-C7-C8-N9 -1°; C7-C8-N9-H17 0° | 0.14 |

C=Cc1ccnc(C=C)c1:

| conformer | shape | ΔE (kcal/mol) |
| --- | --- | --- |
| 1 | C1-C2-C3-C4 0°; N6-C7-C8-C9 0° | 0.00 |
| 2 | C1-C2-C3-C4 180°; N6-C7-C8-C9 0° | 0.01 |
| 3 | C1-C2-C3-C4 2°; N6-C7-C8-C9 176° | 0.63 |
| 4 | C1-C2-C3-C4 -167°; N6-C7-C8-C9 173° | 0.82 |

C=Cc1ccnc(CC)c1:

| conformer | shape | ΔE (kcal/mol) |
| --- | --- | --- |
| 1 | C1-C2-C3-C4 -3°; N6-C7-C8-C9 -71° | 0.00 |
| 2 | C1-C2-C3-C4 -174°; N6-C7-C8-C9 70° | 0.04 |

C=Cc1ccnc(CO)c1:

| conformer | shape | ΔE (kcal/mol) |
| --- | --- | --- |
| 1 | C1-C2-C3-C4 2°; N6-C7-C8-O9 1°; C7-C8-O9-H18 -1°; hydrogen bond O9-H···N6 1.98 Å | 0.00 |
| 2 | C1-C2-C3-C4 -162°; N6-C7-C8-O9 -2°; C7-C8-O9-H18 3°; hydrogen bond O9-H···N6 1.97 Å | 0.24 |
| 3 | C1-C2-C3-C4 176°; N6-C7-C8-O9 180°; C7-C8-O9-H18 -180° | 2.04 |
| 4 | C1-C2-C3-C4 6°; N6-C7-C8-O9 180°; C7-C8-O9-H18 180° | 2.13 |

C=Cc1ccnc(NC(C)=O)c1:

| conformer | shape | ΔE (kcal/mol) |
| --- | --- | --- |
| 1 | C1-C2-C3-C4 177°; N6-C7-N8-C9 -178°; C7-N8-C9-C10 176° | 0.00 |
| 2 | C1-C2-C3-C4 1°; N6-C7-N8-C9 -180°; C7-N8-C9-C10 -178° | 0.08 |
| 3 | C1-C2-C3-C4 -1°; N6-C7-N8-C9 1°; C7-N8-C9-C10 1° | 3.89 |
| 4 | C1-C2-C3-C4 -164°; N6-C7-N8-C9 0°; C7-N8-C9-C10 1° | 4.23 |
| 5 | C1-C2-C3-C4 -167°; N6-C7-N8-C9 176°; C7-N8-C9-C10 2° | 5.17 |

C=Cc1ccnc(OC(C)=O)c1:

| conformer | shape | ΔE (kcal/mol) |
| --- | --- | --- |
| 1 | C1-C2-C3-C4 9°; N6-C7-O8-C9 119°; C7-O8-C9-C10 180° | 0.00 |
| 2 | C1-C2-C3-C4 -162°; N6-C7-O8-C9 121°; C7-O8-C9-C10 179° | 0.04 |
| 3 | C1-C2-C3-C4 3°; N6-C7-O8-C9 46°; C7-O8-C9-C10 22° | 2.43 |
| 4 | C1-C2-C3-C4 -170°; N6-C7-O8-C9 47°; C7-O8-C9-C10 20° | 2.58 |